**Calculated electron affinities of radicals (gas phase, 298.15 K, ±0.5 kcal/mol)**

radical                        anion                           electron affinity (kcal/mol)
[CH2]S(=O)(=O)c1ccccc1Cl       [CH2-]S(=O)(=O)c1ccccc1Cl       58.3
[NH]Cc1nccs1                   [NH-]Cc1nccs1                   31.1
Cc1ccc([N]C(=S)NCl)cc1         Cc1ccc([N-]C(=S)NCl)cc1         73.5
Cc1ccc(NC(=S)[N]Cl)cc1         Cc1ccc(NC(=S)[N-]Cl)cc1         75.2
[CH2]S(=O)(=O)C1CC(Br)C(=O)O1  [CH2-]S(=O)(=O)C1CC(Br)C(=O)O1  65.1
CS(=O)(=O)[C]1CC(Br)C(=O)O1    CS(=O)(=O)[C-]1CC(Br)C(=O)O1    59.2
CS(=O)(=O)C1C[C](Br)C(=O)O1    CS(=O)(=O)C1C[C-](Br)C(=O)O1    61.7
[CH2]S(=O)(=O)c1cocc1O         [CH2-]S(=O)(=O)c1cocc1O         62.1
CS(=O)(=O)c1cocc1[O]           CS(=O)(=O)c1cocc1[O-]           62.1
[CH2]C(=O)OC(C)c1ccc(OC)cc1    [CH2-]C(=O)OC(C)c1ccc(OC)cc1    43.0
[O]C(=O)N1CCCNC1               O=C([O-])N1CCCNC1               79.7
O=C(O)N1CCC[N]C1               O=C(O)N1CCC[N-]C1               33.8
C=C[CH]C(=O)OCOC               C=C[CH-]C(=O)OCOC               44.9
[CH2]S(=O)CCO[N+](=O)[O-]      [CH2-]S(=O)CCO[N+](=O)[O-]      50.9
[CH2]C(=O)Nc1cccc(CCCN)c1      [CH2-]C(=O)Nc1cccc(CCCN)c1      45.5
CC(=O)[N]c1cccc(CCCN)c1        CC(=O)[N-]c1cccc(CCCN)c1        62.9
CC(=O)Nc1cccc(CCC[NH])c1       CC(=O)Nc1cccc(CCC[NH-])c1       29.0